Bond dissociation enthalpies of CC(C)(C)COC(=O)c1cccc(S)c1, calculated (gas phase, 298.15 K, machine-learned potential, ±3 kJ/mol):

| bond | radicals formed | bond dissociation enthalpy (kJ/mol) |
| --- | --- | --- |
| S-H | CC(C)(C)COC(=O)c1cccc([S])c1 + [H] | 338.2 |
| C-C | C[C](C)C + [CH2]OC(=O)c1cccc(S)c1 | 367.2 |
| C-S | CC(C)(C)COC(=O)c1c[c]ccc1 + [SH] | 367.4 |
| C-C | [CH3] + C[C](C)COC(=O)c1cccc(S)c1 | 368.1 |
| C-O | [CH2]C(C)(C)C + [O]C(=O)c1cccc(S)c1 | 382.2 |
| C-H | CC(C)(C)[CH]OC(=O)c1cccc(S)c1 + [H] | 412.6 |
| C-O | CC(C)(C)C[O] + O=[C]c1cccc(S)c1 | 419.5 |
| C-H | [CH2]C(C)(C)COC(=O)c1cccc(S)c1 + [H] | 430.2 |
| C-C | CC(C)(C)CO[C]=O + Sc1c[c]ccc1 | 449.4 |
| C-H | CC(C)(C)COC(=O)c1c[c]cc(S)c1 + [H] | 472.5 |
| C-H | CC(C)(C)COC(=O)c1cc[c]c(S)c1 + [H] | 473.1 |
| C-H | CC(C)(C)COC(=O)c1[c]c(S)ccc1 + [H] | 475.8 |
| C-H | CC(C)(C)COC(=O)c1[c]ccc(S)c1 + [H] | 478.1 |